**Computed proton affinities (gas phase, 298.15 K, ±0.4 kcal/mol)**

CS(=O)CCc1cccs1

ion formed	atom	proton affinity (kcal/mol)
CS(=[OH+])CCc1cccs1	O	218.1

CSCCC(=O)O

ion formed	atom	proton affinity (kcal/mol)
C[SH+]CCC(=O)O	S	205.1
CSCCC(O)=[OH+]	O	204.0

CSCCC(=O)OO

ion formed	atom	proton affinity (kcal/mol)
C[SH+]CCC(=O)OO	S	199.6
CSCCC(=[OH+])OO	O	198.9

CSCCC(C)=O

ion formed	atom	proton affinity (kcal/mol)
CSCCC(C)=[OH+]	O	208.4
C[SH+]CCC(C)=O	S	207.8

CSCCC(N)=O

ion formed	atom	proton affinity (kcal/mol)
CSCCC(N)=[OH+]	O	218.3
C[SH+]CCC(N)=O	S	210.0

CSCCCC#N

ion formed	atom	proton affinity (kcal/mol)
C[SH+]CCCC#N	S	198.4
CSCCCC#[NH+]	N	194.0